**Tautomeric equilibria (computed, isolated molecules, 298.15 K, ±0.3 kcal/mol)**

| tautomer A | tautomer B | ΔH (A to B) (kcal/mol) | ΔG (A to B) (kcal/mol) |
| --- | --- | --- | --- |
| C=C(O)C=C(O)Br | CC(=O)CC(=O)Br | -23.0 | -24.4 |
| C=C(O)CC(=O)Br | CC(=O)CC(=O)Br | -10.5 | -11.3 |
| CC(=O)C=C(O)Br | CC(=O)CC(=O)Br | -4.1 | -5.2 |
| CC(O)=CC(=O)Br | CC(=O)CC(=O)Br | 3.4 | 2.1 |